Bond lengths and angles (calculated, isolated molecules, atoms numbered as in the SMILES, hydrogens last)

Cl[C@@H](c1ccccc1)C1CC1:

bond: length (Å)
- Cl1-C2: 1.809
- C2-C3: 1.502
- C3:C4: 1.395
- C4:C5: 1.387
- C5:C6: 1.393
- C6:C7: 1.388
- C7:C8: 1.392
- C2-C9: 1.498
- C9-C10: 1.497
- C10-C11: 1.505
- C8:C3: 1.391
- C11-C9: 1.503

angle: value (degrees)
- Cl1-C2-C3: 110.2
- Cl1-C2-C9: 109.2
- C3-C2-C9: 113.2
- C2-C3-C4: 121.0
- C2-C3-C8: 119.7
- C4-C3-C8: 119.2
- C3-C4-C5: 120.3
- C4-C5-C6: 120.2
- C5-C6-C7: 119.8
- C6-C7-C8: 120.0
- C7-C8-C3: 120.5
- C2-C9-C10: 119.0
- C2-C9-C11: 117.6
- C10-C9-C11: 60.2

Cl[C@@H](c1ccccc1)[C@@H]1CO1:

bond: length (Å)
- Cl1-C2: 1.797
- C2-C3: 1.502
- C3:C4: 1.395
- C4:C5: 1.388
- C5:C6: 1.392
- C6:C7: 1.389
- C7:C8: 1.391
- C2-C9: 1.501
- C9-C10: 1.460
- C10-O11: 1.432
- C8:C3: 1.392
- O11-C9: 1.420

angle: value (degrees)
- Cl1-C2-C3: 111.4
- Cl1-C2-C9: 108.6
- C3-C2-C9: 111.6
- C2-C3-C4: 121.2
- C2-C3-C8: 119.4
- C4-C3-C8: 119.4
- C3-C4-C5: 120.2
- C4-C5-C6: 120.2
- C5-C6-C7: 119.8
- C6-C7-C8: 120.0
- C7-C8-C3: 120.5
- C2-C9-C10: 119.8
- C2-C9-O11: 116.2
- C10-C9-O11: 59.6

Cl[C@@H](c1ccccc1)[C@H]1CO1:

bond: length (Å)
- Cl1-C2: 1.797
- C2-C3: 1.502
- C3:C4: 1.394
- C4:C5: 1.388
- C5:C6: 1.392
- C6:C7: 1.389
- C7:C8: 1.391
- C2-C9: 1.504
- C9-C10: 1.457
- C10-O11: 1.436
- C8:C3: 1.392
- O11-C9: 1.424

angle: value (degrees)
- Cl1-C2-C3: 111.7
- Cl1-C2-C9: 107.5
- C3-C2-C9: 112.3
- C2-C3-C4: 121.5
- C2-C3-C8: 119.0
- C4-C3-C8: 119.4
- C3-C4-C5: 120.2
- C4-C5-C6: 120.2
- C5-C6-C7: 119.8
- C6-C7-C8: 120.0
- C7-C8-C3: 120.4
- C2-C9-C10: 120.4
- C2-C9-O11: 114.2
- C10-C9-O11: 59.8

ClC[C@@H](c1ccccc1)C1CC1:

bond: length (Å)
- Cl1-C2: 1.786
- C2-C3: 1.522
- C3-C4: 1.510
- C4:C5: 1.396
- C5:C6: 1.389
- C6:C7: 1.392
- C7:C8: 1.389
- C8:C9: 1.392
- C3-C10: 1.513
- C10-C11: 1.502
- C11-C12: 1.506
- C9:C4: 1.392
- C12-C10: 1.498

angle: value (degrees)
- Cl1-C2-C3: 111.7
- C2-C3-C4: 112.6
- C2-C3-C10: 109.0
- C4-C3-C10: 111.8
- C3-C4-C5: 120.9
- C3-C4-C9: 120.5
- C5-C4-C9: 118.6
- C4-C5-C6: 120.8
- C5-C6-C7: 120.1
- C6-C7-C8: 119.6
- C7-C8-C9: 120.1
- C8-C9-C4: 120.9
- C3-C10-C11: 119.1
- C3-C10-C12: 118.8